**Tautomeric equilibria (computed, isolated molecules, 298.15 K, from a machine-learned potential, ±0.7 kcal/mol)**

tautomer A	tautomer B	ΔH (A to B) (kcal/mol)	ΔG (A to B) (kcal/mol)	B at equilibrium (%)
C=CC(OCC=Cc1ccco1)C(=O)O	C=CC(OCC=Cc1ccco1)=C(O)O	16.3	16.5	<1